Bonds broken and formed, calculated (gas phase, 298.15 K, bond dissociation enthalpies in kJ/mol, from a machine-learned potential, ±2 kJ/mol)

O=C(OCO)C(O)Br + C (methane) -> CC(=O)C(O)Br + OCO; broken C-O in O=C(OCO)C(O)Br 422.0, C-H in C (methane) 438.0; formed C-C in CC(=O)C(O)Br 376.2, O-H in OCO 439.4; ΔH 860.0 - 815.6 = 44.4 kJ/mol

O=CCCO + ClCl (chlorine) -> O=CCl + OCCCl; broken C-C in O=CCCO 358.4, Cl-Cl in ClCl (chlorine) 242.0; formed C-Cl in O=CCl 347.1, C-Cl in OCCCl 360.0; ΔH 600.4 - 707.1 = -106.7 kJ/mol

CC(=O)c1nc(C#N)co1 + ClCl (chlorine) -> N#Cc1coc(Cl)n1 + CC(=O)Cl (acetyl chloride); broken C-C in CC(=O)c1nc(C#N)co1 434.1, Cl-Cl in ClCl (chlorine) 242.0; formed C-Cl in N#Cc1coc(Cl)n1 417.3, C-Cl in CC(=O)Cl (acetyl chloride) 352.4; ΔH 676.1 - 769.7 = -93.6 kJ/mol

CCC(=O)CCC=O + O (water) -> CCC(=O)O (propionic acid) + CCC=O (propanal); broken C-C in CCC(=O)CCC=O 357.0, O-H in O (water) 496.4; formed C-O in CCC(=O)O (propionic acid) 457.8, C-H in CCC=O (propanal) 425.4; ΔH 853.4 - 883.2 = -29.8 kJ/mol